## Proton affinities, calculated (isolated molecules, 298.15 K, machine-learned potential, ±0.5 kcal/mol)

### C#CCC(=O)C=CCC=O

ion formed: atom; proton affinity (kcal/mol)
- C#CCC(=[OH+])C=CCC=O: O; 206.1

### C#CCC(=O)C=CCCC

- C#CCC(=[OH+])C=CCCC: O; 209.7

### C#CCC(=O)C=CCCc1ccccc1

- C#CCC(=[OH+])C=CCCc1ccccc1: O; 210.6

### C#CCC(=O)C=CCN

- C#CCC(=O)C=CC[NH3+]: N; 225.4
- C#CCC(=[OH+])C=CCN: O; 210.7

### C#CCC(=O)C=CCOC

- C#CCC(=[OH+])C=CCOC: O; 210.0
- C#CCC(=O)C=CC[OH+]C: O; 190.5

### C#CCC(=O)C=CCS

- C#CCC(=[OH+])C=CCS: O; 206.7